Geometry (calculated, gas phase, Å, at the energy minimum)

20
C5H8BNO5
H 2.0796 3.4741 0.4250
O -2.8150 -2.1124 -1.3638
N -1.6869 -2.0949 -0.9015
H 0.9965 -0.0682 2.1809
H -2.1448 -0.2353 -0.1056
O -0.8587 -2.9866 -1.0070
O 1.4083 2.2954 -1.5751
C -0.1635 -0.1441 -0.9452
C -0.6404 -1.1416 1.1983
H -0.3607 0.9454 1.7301
B 1.3670 1.8321 -0.3035
C 0.8597 0.3675 0.0366
O -0.1545 -0.0057 -2.1436
H -1.3823 -1.2867 1.9792
H 1.7250 -0.2941 -0.1111
O 1.7739 2.6156 0.7283
H -0.0240 -2.0370 1.1238
H 1.0415 1.6565 -2.1994
C 0.2450 0.0951 1.4140
C -1.2657 -0.8751 -0.1605

Structure: O=C1[C@@H](B(O)O)CC[C@@H]1[N+](=O)[O-]

20
C5H8BNO5
H 3.0038 -2.1605 0.1221
C -0.8968 -0.2880 -0.6510
O 2.2591 -1.7609 0.5781
O -1.9498 2.6954 -1.6317
H 0.9751 1.4581 0.4151
C -1.0592 1.1533 -0.1488
O 1.2038 -2.1521 -1.4877
C -0.1728 -1.0732 0.4085
H 0.9258 -0.2856 2.1321
O -1.2430 -0.6823 -1.7376
H -2.0633 1.2811 0.2525
C 0.0204 1.2851 0.9120
H -0.1685 2.1005 1.6049
C 0.0101 -0.0987 1.5788
O 0.1584 2.2030 -1.8089
N -0.9408 2.1028 -1.2872
H -0.7840 -1.9446 0.6615
B 1.1630 -1.6861 -0.2185
H -0.8271 -0.1694 2.2738
H 0.3857 -1.9777 -1.9682

Structure: O=C1[C@@H](B(O)O)CC[C@H]1[N+](=O)[O-]

28
C11H13BO3
O -0.6064 -3.9349 0.9830
H -0.4952 -5.3280 -0.9797
H 0.2345 0.5366 -2.5526
C -1.1047 1.7422 1.3436
H 0.0521 4.7779 2.3116
H 1.4224 2.2505 -0.8514
H -0.5894 -3.1744 1.5819
C 0.4845 -2.1481 -0.5019
C -0.0260 3.8587 1.7486
C 0.7420 2.4236 -0.0300
C -1.0030 2.9210 2.0692
H -1.6878 3.1081 2.8842
C -0.1325 -1.0751 0.3695
H 1.5663 0.2049 -1.4432
H 1.5315 -2.1970 -0.1695
H 1.2313 -1.9490 -2.5539
H -1.4033 0.0834 -0.8033
H -1.8613 1.0147 1.6011
H 1.6008 4.3323 0.4327
C -0.3603 0.1847 -0.4722
O -0.4252 -1.2100 1.5382
B -0.1188 -3.5879 -0.2326
C 0.8431 3.6076 0.6957
C -0.2290 1.4765 0.2874
C 0.5339 -0.0534 -1.6887
C 0.4383 -1.5651 -1.9174
O -0.1268 -4.4854 -1.2554
H -0.5111 -1.8144 -2.3949

Structure: O=C1[C@@H](B(O)O)CC[C@@H]1c1ccccc1

28
C11H13BO3
O 1.8334 2.5963 1.6866
H 0.8541 -1.0241 -1.5839
H -1.1200 -1.5071 -2.7279
H 2.5975 -1.4168 1.7498
C -1.8117 0.3966 -0.0206
O 0.9581 1.7962 -0.8600
H -3.5423 -1.1941 -3.0789
C -3.0621 -0.7481 -2.2193
C 2.3581 0.3724 0.5062
C 0.4072 -0.5773 -0.6871
H 0.1937 -1.1411 1.3820
C -3.8045 0.0026 -1.3169
C -1.0573 -0.3590 -0.9199
C 1.2166 0.6913 -0.4319
O 2.6257 0.8099 2.9959
H 3.2883 0.6771 0.0159
H 1.5539 2.7969 0.7827
H 2.8755 -1.6819 0.0292
B 2.2563 1.3128 1.7878
H -3.7441 1.1687 0.4858
C 0.7848 -1.4512 0.5165
C -1.6961 -0.9248 -2.0201
C 2.2665 -1.1379 0.7529
H 2.5501 1.4697 3.6893
H -4.8647 0.1448 -1.4705
H -1.3303 0.8578 0.8327
C -3.1743 0.5765 -0.2164
H 0.5874 -2.5063 0.3402

Structure: O=C1[C@@H](B(O)O)CC[C@H]1c1ccccc1

27
C12H13BrO
Br 0.5204 -4.0145 -1.3756
H -1.8396 0.9138 -1.2582
H 1.5356 1.8654 1.1902
C -1.4278 1.2138 -0.3037
C 0.8821 0.9643 -1.2905
C -0.3801 2.0085 2.1427
H 0.4436 1.2623 -2.2434
C 1.1883 -0.5439 -1.3653
H 0.0335 2.3279 3.0890
H -1.3545 -2.6296 -0.5107
C -1.7554 1.8685 1.9945
H -0.1723 -1.1554 1.0609
O -0.8196 -1.0857 -2.6360
H 1.8960 -0.6973 -2.1815
H 0.7183 -2.6728 1.2495
H 2.4602 -1.9138 -0.2721
C -0.0427 1.3294 -0.1601
H 2.1025 -0.4442 0.6283
C -0.0822 -1.3193 -1.7129
C 1.6859 -1.1790 -0.0575
C 0.4664 1.7435 1.0711
H -2.4152 2.0741 2.8251
H -3.3460 1.3834 0.6366
C 0.4606 -1.8842 0.5474
H 1.8263 1.4982 -1.1771
C -0.3074 -2.3917 -0.6559
C -2.2769 1.4781 0.7654

Structure: O=C1[C@@H](Cc2ccccc2)CC[C@@H]1Br

27
C12H13BrO
C -2.0416 0.1958 2.7552
C 1.9792 -0.1964 -0.5344
C -2.0576 -0.4227 0.4279
H -0.3160 0.4575 -2.8862
H -0.8694 -2.0168 -1.3349
C 0.8004 -0.6733 -1.3775
H 1.0932 2.6150 -2.1442
H 1.9945 1.3014 -2.9089
Br 1.4036 2.2172 0.7438
C 0.1859 0.6125 -1.9331
H 3.2319 1.5788 -0.8078
H -2.5162 0.6698 3.6028
C 2.1862 1.2948 -0.7908
H 0.7784 -1.4934 1.9241
C -0.8021 -0.4174 2.8999
C -0.1225 -1.6440 -0.6322
H -0.5397 1.0162 -1.2264
H -3.6392 0.6548 1.3955
C -0.8080 -1.0295 0.5582
H -2.5558 -0.4331 -0.5338
H -0.3085 -0.4202 3.8614
C -2.6713 0.1886 1.5154
C -0.1903 -1.0255 1.8097
H 1.2648 -1.2221 -2.2061
H 0.4785 -2.4955 -0.3112
O 2.6632 -0.8837 0.1799
C 1.3784 1.5710 -2.0463

Structure: O=C1[C@@H](Cc2ccccc2)CC[C@H]1Br